## Proton affinities of COP(=O)(OC)c1ccc([N+](=O)[O-])o1 (calculated, isolated molecules, 298.15 K, from a machine-learned potential, ±0.6 kcal/mol)

ion formed: atom, proton affinity (kcal/mol)
- COP(=[OH+])(OC)c1ccc([N+](=O)[O-])o1: O, 205.9
- COP(=O)([OH+]C)c1ccc([N+](=O)[O-])o1: O, 177.9